**Electron affinities of radicals (calculated, isolated molecules, 298.15 K, ±0.5 kcal/mol)**

radical,anion,electron affinity (kcal/mol)
COC1CCN(C[NH])C1,COC1CCN(C[NH-])C1,25.6
[CH2]C(=O)NN1CCCC1,[CH2-]C(=O)NN1CCCC1,37.6
CC(=O)[N]N1CCCC1,CC(=O)[N-]N1CCCC1,38.6
CC(C[O])C1CC1,CC(C[O-])C1CC1,43.5
N#C[C](S)NC(=O)c1ccccc1,N#C[C-](S)NC(=O)c1ccccc1,51.7
N#CC([S])NC(=O)c1ccccc1,N#CC([S-])NC(=O)c1ccccc1,75.4
[C]#CC(=N)CCl,[C-]#CC(=N)CCl,86.7
N#CC(S)[N]C(=O)c1ccccc1,N#CC(S)[N-]C(=O)c1ccccc1,89.7